**Electron affinities of radicals, computed (isolated molecules, 298.15 K, machine-learned potential, ±0.03 eV)**

{"radical": "COc1ccc(CC([O])(C#N)C(F)F)cc1", "anion": "COc1ccc(CC([O-])(C#N)C(F)F)cc1", "electron_affinity_ev": 3.514}